Calculated reaction thermochemistry (isolated molecules, 298.15 K, ±0.02 to 0.05 eV)

reaction: type, heat of reaction (eV), ΔG (eV)
CON1CC(N(C)C)CC1=O + chlorine (ClCl) -> CON1CC(N(C)C)C(Cl)C1=O + hydrogen chloride (Cl): chlorination of a saturated carbon, -1.132, -1.107
CON1CC(N(C)C)CC1=O + chlorine (ClCl) -> CON1C(=O)CC(N(C)C)C1Cl + hydrogen chloride (Cl): chlorination of a saturated carbon, -1.326, -1.299
FC(F)(F)c1ccc(COC(=S)CS)cc1 + nitric acid (O[N+](=O)[O-]) -> O=[N+]([O-])c1cc(C(F)(F)F)ccc1COC(=S)CS + water (O): nitration of the aromatic ring with nitric acid, -1.176, -1.085
FC(F)(F)c1ccc(COC(=S)CS)cc1 + chlorine (ClCl) -> FC(F)(F)c1ccc(COC(=S)CS)c(Cl)c1 + hydrogen chloride (Cl): chlorination of the aromatic ring, -1.247, -1.209
FC(F)(F)c1ccc(COC(=S)CS)cc1 + methane (C) -> CC(=S)OCc1ccc(C(F)(F)F)cc1 + methanethiol (CS): exchange of groups with methane, 0.119, -0.002
FC(F)(F)c1ccc(COC(=S)CS)cc1 + methane (C) -> Cc1ccc(COC(=S)CS)cc1 + fluoroform (FC(F)F): exchange of groups with methane, 0.228, 0.107
C=C(C)C(=O)O + water (O) -> CC(CO)C(=O)O: addition of water to the C=C bond, -0.345, 0.152
C=C(C)C(=O)O + water (O) -> CC(C)(O)C(=O)O: addition of water to the C=C bond, -0.531, -0.033
C=C(C)C(=O)O + 1,3-butadiene (C=CC=C) -> CC1(C(=O)O)CC=CCC1: Diels-Alder reaction with 1,3-butadiene, -1.637, -0.980
C=C(C)C(=O)O + methylamine (CN) -> C=C(C)C(=O)NC + water (O): condensation of the acid with methylamine, -0.248, -0.232
COC(=O)N(CCO)CNc1c(OC)cnc2ncoc12 + water (O) -> COC(=O)O + COc1cnc2ncoc2c1NCNCCO: hydrolysis of the C(=O)-N bond, 0.402, 0.328
COC(=O)N(CCO)CNc1c(OC)cnc2ncoc12 + chlorine (ClCl) -> COC(=O)N(CCO)CNc1c(OC)c(Cl)nc2ncoc12 + hydrogen chloride (Cl): chlorination of the aromatic ring, -1.097, -1.101
COC(=O)N(CCO)CNc1c(OC)cnc2ncoc12 + nitric acid (O[N+](=O)[O-]) -> COC(=O)N(CCO)CNc1c(OC)c([N+](=O)[O-])nc2ncoc12 + water (O): nitration of the aromatic ring with nitric acid, -1.021, -0.940
COC(=O)N(CCO)CNc1c(OC)cnc2ncoc12 + methane (C) -> CCN(CNc1c(OC)cnc2ncoc12)C(=O)OC + methanol (CO): exchange of groups with methane, 0.336, 0.219
NCCOc1ncn[nH]1 + chlorine (ClCl) -> NCC(Cl)Oc1ncn[nH]1 + hydrogen chloride (Cl): chlorination of a saturated carbon, -1.287, -1.251
NCCOc1ncn[nH]1 + chlorine (ClCl) -> NC(Cl)COc1ncn[nH]1 + hydrogen chloride (Cl): chlorination of a saturated carbon, -1.512, -1.462
NCCOc1ncn[nH]1 + nitric acid (O[N+](=O)[O-]) -> NCCOc1nc([N+](=O)[O-])n[nH]1 + water (O): nitration of the aromatic ring with nitric acid, -0.981, -0.919
NCCOc1ncn[nH]1 + chlorine (ClCl) -> NCCOc1nc(Cl)n[nH]1 + hydrogen chloride (Cl): chlorination of the aromatic ring, -1.169, -1.142
OCC1NCCCS1 + chlorine (ClCl) -> OCC1NCC(Cl)CS1 + hydrogen chloride (Cl): chlorination of a saturated carbon, -1.304, -1.278
OCC1NCCCS1 -> C=C1NCCCS1 + water (O): loss of water, 0.350, -0.147
OCC1NCCCS1 + hydrogen peroxide (OO) -> O=S1CCCNC1CO + water (O): oxidation of the sulfur atom with hydrogen peroxide, -2.285, -2.223
OCC1NCCCS1 -> O=CC1NCCCS1 + hydrogen ([H][H]): loss of hydrogen from the alcohol, 0.899, 0.506
CNc1cncs1 + nitric acid (O[N+](=O)[O-]) -> CNc1cnc([N+](=O)[O-])s1 + water (O): nitration of the aromatic ring with nitric acid, -1.127, -1.076
CNc1cncs1 + chlorine (ClCl) -> CNc1scnc1Cl + hydrogen chloride (Cl): chlorination of the aromatic ring, -1.255, -1.249
CNc1cncs1 + chlorine (ClCl) -> ClCNc1cncs1 + hydrogen chloride (Cl): chlorination of a saturated carbon, -1.343, -1.324
CNc1cncs1 + nitric acid (O[N+](=O)[O-]) -> CNc1scnc1[N+](=O)[O-] + water (O): nitration of the aromatic ring with nitric acid, -1.451, -1.406
CCc1cc(F)cc(CC)c1 + nitric acid (O[N+](=O)[O-]) -> CCc1cc(F)c([N+](=O)[O-])c(CC)c1 + water (O): nitration of the aromatic ring with nitric acid, -1.022, -0.953
CCc1cc(F)cc(CC)c1 + chlorine (ClCl) -> CCc1cc(F)cc(C(C)Cl)c1 + hydrogen chloride (Cl): chlorination of a saturated carbon, -1.292, -1.252
CCc1cc(F)cc(CC)c1 + chlorine (ClCl) -> CCc1cc(F)cc(CCCl)c1 + hydrogen chloride (Cl): chlorination of a saturated carbon, -1.244, -1.224
CCc1cc(F)cc(CC)c1 + chlorine (ClCl) -> CCc1cc(F)c(Cl)c(CC)c1 + hydrogen chloride (Cl): chlorination of the aromatic ring, -1.185, -1.151
COC(=O)c1ccnc(C#N)c1 + nitric acid (O[N+](=O)[O-]) -> COC(=O)c1cc(C#N)nc([N+](=O)[O-])c1 + water (O): nitration of the aromatic ring with nitric acid, -1.087, -1.027
COC(=O)c1ccnc(C#N)c1 + water (O) -> methanol (CO) + N#Cc1cc(C(=O)O)ccn1: hydrolysis of the C(=O)-O bond, 0.245, 0.193
COC(=O)c1ccnc(C#N)c1 + chlorine (ClCl) -> COC(=O)c1cc(C#N)ncc1Cl + hydrogen chloride (Cl): chlorination of the aromatic ring, -1.004, -0.980
COC(=O)c1ccnc(C#N)c1 + methane (C) -> methyl formate (COC=O) + Cc1ccnc(C#N)c1: exchange of groups with methane, 0.289, 0.168
COC(N)C(=O)NCN(C)C + water (O) -> CN(C)CN + COC(N)C(=O)O: hydrolysis of the C(=O)-N bond, 0.428, 0.345
COC(N)C(=O)NCN(C)C + methane (C) -> CN(C)CNC=O + COC(C)N: exchange of groups with methane, 0.364, 0.244
COC(N)C(=O)NCN(C)C + methane (C) -> CC(=O)NCN(C)C + COCN: exchange of groups with methane, 0.244, 0.099
COC(N)C(=O)NCN(C)C + chlorine (ClCl) -> COC(N)(Cl)C(=O)NCN(C)C + hydrogen chloride (Cl): chlorination of a saturated carbon, -1.393, -1.351
NC(Cl)c1ccsc1F + chlorine (ClCl) -> NC(Cl)c1cc(Cl)sc1F + hydrogen chloride (Cl): chlorination of the aromatic ring, -1.066, -1.049
NC(Cl)c1ccsc1F + chlorine (ClCl) -> NC(Cl)c1c(Cl)csc1F + hydrogen chloride (Cl): chlorination of the aromatic ring, -1.177, -1.144
NC(Cl)c1ccsc1F + chlorine (ClCl) -> NC(Cl)(Cl)c1ccsc1F + hydrogen chloride (Cl): chlorination of a saturated carbon, -1.095, -1.047
CC(=O)NCC(=O)c1cccc(N)c1 + methanol (CO) -> COC(O)(CNC(C)=O)c1cccc(N)c1: addition of methanol to the carbonyl group, -0.422, 0.188
CC(=O)NCC(=O)c1cccc(N)c1 + methane (C) -> CC(=O)NCC=O + Cc1cccc(N)c1: exchange of groups with methane, 0.512, 0.369
CC(=O)NCC(=O)c1cccc(N)c1 + chlorine (ClCl) -> Nc1cccc(C(=O)CNC(=O)CCl)c1 + hydrogen chloride (Cl): chlorination of a saturated carbon, -1.150, -1.094
CC(=O)NCC(=O)c1cccc(N)c1 + chlorine (ClCl) -> CC(=O)NCC(=O)c1cc(N)ccc1Cl + hydrogen chloride (Cl): chlorination of the aromatic ring, -1.061, -1.013